## Reaction energies, computed (gas phase, 298.15 K, ±3 kJ/mol)

reaction                                                                      type                                           reaction enthalpy (kJ/mol)  Gibbs energy of reaction (kJ/mol)
C=CCCC(C)CN + 1,3-butadiene, C=CC=C ⇌ CC(CN)CCC1CC=CCC1                       Diels-Alder reaction with 1,3-butadiene        -165                        -104
C=CCCC(C)CN + hydrogen chloride, Cl ⇌ CC(CN)CCCCCl                            addition of hydrogen chloride to the C=C bond  -62                         -18
CCC1CCN(C=O)C1 + chlorine, ClCl ⇌ CCC1CC(Cl)N(C=O)C1 + hydrogen chloride, Cl  chlorination of a saturated carbon             -139                        -136
CCC1CCN(C=O)C1 + chlorine, ClCl ⇌ CCC1CN(C=O)CC1Cl + hydrogen chloride, Cl    chlorination of a saturated carbon             -127                        -123